Calculated bonds broken and formed (gas phase, 298.15 K, bond dissociation enthalpies in kcal/mol, from a machine-learned potential, ±0.5 kcal/mol):

CSc1cc(N)on1 + hydrogen chloride, Cl → Nc1cc(Cl)no1 + methanethiol, CS: ΔH 10.3 kcal/mol
  broken: C-S in CSc1cc(N)on1 91.1, Cl-H in hydrogen chloride, Cl 103.0
  formed: C-Cl in Nc1cc(Cl)no1 97.7, S-H in methanethiol, CS 86.1

O=CC(=O)c1cccs1 + hydrogen peroxide, OO → water, O + O=C(O)C(=O)c1cccs1: ΔH -88.4 kcal/mol
  broken: H-C in O=CC(=O)c1cccs1 88.4, O-O in hydrogen peroxide, OO 50.1
  formed: H-O in water, O 118.6, C-O in O=C(O)C(=O)c1cccs1 108.3

FC1CCC(Cl)C1 + bromine, BrBr → FC1CC(Cl)CC1Br + hydrogen bromide, Br: ΔH -9.9 kcal/mol
  broken: C-H in FC1CCC(Cl)C1 98.4, Br-Br in bromine, BrBr 46.0
  formed: C-Br in FC1CC(Cl)CC1Br 67.1, H-Br in hydrogen bromide, Br 87.2

CC(=O)CNCC1CC1 + hydrogen, [H][H] → methylcyclopropane, CC1CC1 + CC(=O)CN: ΔH -14.0 kcal/mol
  broken: C-N in CC(=O)CNCC1CC1 80.7, H-H in hydrogen, [H][H] 104.1
  formed: C-H in methylcyclopropane, CC1CC1 98.5, N-H in CC(=O)CN 100.3

C=COCC + hydrogen peroxide, OO → ethanol, CCO + C=COO: ΔH 0.6 kcal/mol
  broken: C-O in C=COCC 66.2, O-O in hydrogen peroxide, OO 50.1
  formed: C-O in ethanol, CCO 93.9, O-O in C=COO 21.8

COCNOC(C)=O + ammonia, N → COCNN + acetic acid, CC(=O)O: ΔH -10.8 kcal/mol
  broken: N-O in COCNOC(C)=O 57.9, N-H in ammonia, N 107.2
  formed: N-N in COCNN 66.6, O-H in acetic acid, CC(=O)O 109.3